# Reaction enthalpies from bond strengths, computed (isolated molecules, 298.15 K, bond dissociation enthalpies in kJ/mol, machine-learned potential, ±1.9 kJ/mol)

N=C=NC[N+](=O)[O-] + hydrogen sulfide, S → N=C=NCS + O=[NH+][O-]; broken C-N in N=C=NC[N+](=O)[O-] 221.2, S-H in hydrogen sulfide, S 380.5; formed C-S in N=C=NCS 280.1, N-H in O=[NH+][O-] 294.5; ΔH 601.7 - 574.6 = 27.1 kJ/mol